Computed conformers (gas phase, atoms numbered as in the SMILES, hydrogens last, machine-learned potential, ±0.1 kcal/mol)

**Cc1noc(O/C=C\C(F)F)n1**

conformer	shape	ΔE (kcal/mol)
1	O4-C5-O6-C7 -179°; C5-O6-C7-C8 -180°; C7-C8-C9-F10 122°	0.00
2	O4-C5-O6-C7 7°; C5-O6-C7-C8 -171°; C7-C8-C9-F10 122°	2.39

**NC(=O)/C=C/CNc1c(OC(F)(F)F)cc(O)cc1B(O)O**

conformer	shape	ΔE (kcal/mol)
1	H23-N1-C2-O3 8°; N1-C2-C4-C5 175°; C4-C5-C6-N7 103°; C5-C6-N7-C8 -178°; C6-N7-C8-C9 -96°	0.00
2	H23-N1-C2-O3 -170°; N1-C2-C4-C5 -177°; C4-C5-C6-N7 131°; C5-C6-N7-C8 -155°; C6-N7-C8-C9 -46°; hydrogen bond N7-H···O22 1.91 Å	4.68

**NC(=O)/C=C\CNc1c(OC(F)(F)F)cc(O)cc1B(O)O**

conformer	shape	ΔE (kcal/mol)
1	H23-N1-C2-O3 12°; N1-C2-C4-C5 -23°; C4-C5-C6-N7 -59°; C5-C6-N7-C8 -171°; C6-N7-C8-C9 -81°	0.00
2	H23-N1-C2-O3 -178°; N1-C2-C4-C5 -177°; C4-C5-C6-N7 -138°; C5-C6-N7-C8 43°; C6-N7-C8-C9 -140°	4.15
3	H23-N1-C2-O3 -8°; N1-C2-C4-C5 -169°; C4-C5-C6-N7 156°; C5-C6-N7-C8 -124°; C6-N7-C8-C9 -83°	4.29
4	H23-N1-C2-O3 2°; N1-C2-C4-C5 178°; C4-C5-C6-N7 -172°; C5-C6-N7-C8 -58°; C6-N7-C8-C9 -62°; hydrogen bond N7-H···O22 2.06 Å	4.60
5	H23-N1-C2-O3 7°; N1-C2-C4-C5 -179°; C4-C5-C6-N7 176°; C5-C6-N7-C8 119°; C6-N7-C8-C9 -53°; hydrogen bond N7-H···O21 1.95 Å	4.78